Bond lengths and angles of COC(=O)[C@@]12CCCC[C@]1(NC(=O)CO)NCCC2, computed (gas phase, atoms numbered as in the SMILES, hydrogens last)

| bond | length (Å) |
| --- | --- |
| C1-O2 | 1.434 |
| O2-C3 | 1.336 |
| C3=O4 | 1.213 |
| C3-C5 | 1.525 |
| C5-C6 | 1.539 |
| C6-C7 | 1.524 |
| C7-C8 | 1.523 |
| C8-C9 | 1.523 |
| C9-C10 | 1.533 |
| C10-N11 | 1.478 |
| N11-C12 | 1.344 |
| C12=O13 | 1.228 |
| C12-C14 | 1.524 |
| C14-O15 | 1.398 |
| C10-N16 | 1.450 |
| N16-C17 | 1.460 |
| C17-C18 | 1.518 |
| C18-C19 | 1.524 |
| C10-C5 | 1.560 |
| C19-C5 | 1.547 |

| angle | value (degrees) |
| --- | --- |
| C1-O2-C3 | 114.8 |
| O2-C3-O4 | 121.6 |
| O2-C3-C5 | 111.9 |
| O4-C3-C5 | 126.4 |
| C3-C5-C6 | 110.0 |
| C3-C5-C10 | 112.7 |
| C3-C5-C19 | 105.2 |
| C6-C5-C10 | 108.5 |
| C6-C5-C19 | 110.7 |
| C10-C5-C19 | 109.7 |
| C5-C6-C7 | 112.3 |
| C6-C7-C8 | 110.3 |
| C7-C8-C9 | 110.5 |
| C8-C9-C10 | 113.1 |